# Tautomers (calculated, gas phase, 298.15 K, from a machine-learned potential, ±0.02 eV)

| tautomer A | tautomer B | ΔH (A to B) (eV) | ΔG (A to B) (eV) | B at equilibrium (%) |
| --- | --- | --- | --- | --- |
| C=CCCOC(=O)CC(N)=O | C=CCCOC(=O)C=C(N)O | 0.325 | 0.345 | <1 |
| C=CCCOC(=O)CC(N)=O | C=CCCOC(O)=CC(=N)O | 1.314 | 1.307 | <1 |
| C=CCCOC(=O)CC(N)=O | C=CCCOC(=O)CC(=N)O | 0.558 | 0.554 | <1 |
| CC(=O)Nc1csc(CO)n1 | C=C(O)Nc1csc(CO)n1 | 1.102 | 1.122 | <1 |
| CC(=O)Nc1csc(CO)n1 | CC(O)=Nc1csc(CO)n1 | 0.344 | 0.380 | <1 |